# Reaction thermochemistry, computed (gas phase, 298.15 K, ±3 kJ/mol)

| reaction | type | reaction enthalpy (kJ/mol) |
| --- | --- | --- |
| CNC(=O)c1cccc(C(C)=O)c1 + CO -> CNC(=O)c1cccc(C(C)(O)OC)c1 | addition of methanol to the carbonyl group | -30.3 |
| CNC(=O)c1cccc(C(C)=O)c1 + [H][H] -> CNC(=O)c1cccc(C(C)O)c1 | hydrogenation of the C=O bond | -50.4 |
| CNC(=O)c1cccc(C(C)=O)c1 + ClCl -> CNC(=O)c1cccc(C(C)=O)c1Cl + Cl | chlorination of the aromatic ring | -89.5 |
| CNC(=O)c1cccc(C(C)=O)c1 + C -> CC + CNC(=O)c1cccc(C=O)c1 | exchange of groups with methane | 37.3 |
| O=CC1CC(C2CC2)OC1=O + [H][H] -> CC(C)C1CC(C=O)C(=O)O1 | opening of the three-membered ring with hydrogen | -159.2 |
| O=CC1CC(C2CC2)OC1=O + [H][H] -> CCCC1CC(C=O)C(=O)O1 | opening of the three-membered ring with hydrogen | -152.2 |
| O=CC1CC(C2CC2)OC1=O + CN -> CN=CC1CC(C2CC2)OC1=O + O | imine formation with methylamine | -25.4 |
| O=CC1CC(C2CC2)OC1=O + [H][H] -> O=C1OC(C2CC2)CC1CO | hydrogenation of the C=O bond | -85.1 |